Bond strengths of O=C(O)c1ccc(Cl)cn1 (computed, gas phase, 298.15 K, from a machine-learned potential, ±0.5 kcal/mol)

bond	radicals formed	bond dissociation enthalpy (kcal/mol)
C-Cl	O=C(O)c1cc[c]cn1 + [Cl]	96.6
C-C	O=[C]O + Clc1cc[c]nc1	102.8
C-H	O=C(O)c1ccc(Cl)[c]n1 + [H]	110.5
C-O	O=[C]c1ccc(Cl)cn1 + [OH]	112.6
O-H	[O]C(=O)c1ccc(Cl)cn1 + [H]	112.7
C-H	O=C(O)c1c[c]c(Cl)cn1 + [H]	114.6
C-H	O=C(O)c1[c]cc(Cl)cn1 + [H]	115.9